Electron affinities of radicals (calculated, isolated molecules, 298.15 K, machine-learned potential, ±0.03 eV)

| radical | anion | electron affinity (eV) |
| --- | --- | --- |
| COc1cccc(C(=O)[N]CC(C)=O)c1 | COc1cccc(C(=O)[N-]CC(C)=O)c1 | 3.322 |
| [CH2]C(=O)CNC(=O)c1cccc(OC)c1 | [CH2-]C(=O)CNC(=O)c1cccc(OC)c1 | 2.470 |
| COc1cccc(C(=O)[N]CC(F)(F)F)c1 | COc1cccc(C(=O)[N-]CC(F)(F)F)c1 | 3.471 |
| COc1cccc(C(=O)[N]CCN)c1 | COc1cccc(C(=O)[N-]CCN)c1 | 3.091 |
| COc1cccc(C(=O)[N]CCO)c1 | COc1cccc(C(=O)[N-]CCO)c1 | 3.293 |
| COc1cccc(C(=O)NCC[O])c1 | COc1cccc(C(=O)NCC[O-])c1 | 2.686 |
| COc1cccc(C(=O)[N]CCl)c1 | COc1cccc(C(=O)[N-]CCl)c1 | 3.487 |
| COc1cccc(C(=O)[N]CF)c1 | COc1cccc(C(=O)[N-]CF)c1 | 3.310 |